Geometry and vibrations, calculated (isolated molecules, Å, at the energy minimum):

CC[C@@]1(SC)C[C@@H](C(=O)N(C)c2ncnc(C)n2)CN1, C13H21N5OS:

41
CC[C@@]1(SC)C[C@@H](C(=O)N(C)c2ncnc(C)n2)CN1 C13H21N5OS
C -1.76 0.67 -1.43
C 0.10 -3.80 -1.77
H 0.63 -1.25 -0.43
C 2.30 3.27 4.75
H -1.11 0.77 0.66
C 0.77 0.29 3.40
H 1.83 3.96 0.35
H -0.79 -1.54 0.57
H 2.08 3.06 -1.17
H 0.38 -0.65 3.77
S -2.69 -2.38 -0.99
C 0.53 1.24 -0.65
C -3.50 -2.78 -2.55
N 1.72 2.59 2.50
N 1.22 1.95 0.34
H -2.76 0.55 -1.01
H 2.80 4.07 4.21
C -0.72 0.47 -0.31
H 0.64 -3.60 -0.85
N -1.54 -0.40 -2.40
H -0.77 -4.40 -1.52
H 1.50 3.68 5.36
H -0.73 -0.14 -2.96
C -1.17 -1.57 -1.61
H 3.00 2.78 5.42
N 0.72 0.48 2.09
H -0.86 -2.73 -3.38
H -3.05 -3.64 -3.03
H 0.75 -4.38 -2.42
H -1.69 1.64 -1.92
O 0.90 1.32 -1.81
H -4.54 -2.99 -2.33
C -0.44 -1.05 -0.34
C 2.13 3.02 -0.09
C 1.73 2.27 3.79
H -3.44 -1.91 -3.21
H 0.58 -1.94 -2.75
C 1.20 1.66 1.69
C -0.32 -2.51 -2.46
N 1.26 1.13 4.31
H 3.15 2.79 0.21

Frequencies (harmonic, cm-1): 17, 25, 26, 36, 48, 75, 92, 110, 118, 127, 158, 169, 178, 196, 204, 213, 230, 248, 272, 312, 336, 354, 380, 394, 413, 442, 451, 468, 534, 557, 590, 619, 659, 700, 740, 747, 771, 787, 797, 826, 834, 860, 874, 926, 961, 975, 978, 985, 991, 1004, 1014, 1015, 1026, 1045, 1074, 1085, 1093, 1110, 1133, 1154, 1160, 1180, 1191, 1196, 1212, 1249, 1283, 1295, 1306, 1314, 1318, 1342, 1356, 1360, 1374, 1404, 1409, 1418, 1431, 1464, 1474, 1478, 1482, 1486, 1488, 1491, 1494, 1497, 1501, 1503, 1507, 1515, 1524, 1594, 1611, 1735, 3014, 3041, 3042, 3059, 3061, 3070, 3072, 3073, 3114, 3114, 3127, 3131, 3132, 3132, 3141, 3146, 3147, 3172, 3184, 3199, 3494
Zero-point energy: 902.3 kJ/mol
Entropy at 298.15 K (vibrations below 60 cm^-1 counted as 60): 632.6 J/(mol K)
Rotational constants (GHz): 0.654, 0.158, 0.144

CC[C@@]1(SC)C[C@H](C(=O)N(C)c2ncnc(C)n2)CN1, C13H21N5OS:

41
CC[C@@]1(SC)C[C@H](C(=O)N(C)c2ncnc(C)n2)CN1 C13H21N5OS
C 1.61 1.67 3.25
C -2.18 -0.67 1.93
C 0.71 -0.68 -2.29
C 0.73 -0.05 -4.77
S -1.14 -0.63 -2.13
H 0.15 1.17 -0.11
H -1.26 -2.76 -3.27
H 1.17 0.93 -4.58
H 0.75 1.38 -2.34
H 0.76 -2.04 -3.94
C 1.15 -0.77 0.07
H 1.92 1.28 -0.01
N -0.77 -0.37 1.69
C 1.15 -1.04 -3.70
N -1.02 1.42 3.12
H -2.72 -2.35 -2.37
N 1.15 0.69 2.48
C -1.64 -2.35 -2.34
N 0.89 2.53 3.96
H -1.37 2.86 5.69
H 2.37 -1.71 -1.45
H 0.85 -2.56 -1.15
C -0.06 -1.26 0.85
H -0.35 0.07 -4.80
O -0.48 -2.39 0.72
H -2.76 0.23 1.79
N 1.21 0.61 -1.88
H -2.34 -1.03 2.94
H -2.48 -1.43 1.22
H 2.01 -0.91 0.73
H -0.88 4.24 4.72
H -2.31 3.28 4.25
C 1.31 -1.58 -1.22
H 2.24 -1.12 -3.68
C -0.19 0.62 2.44
H 2.69 1.77 3.30
H 1.07 -0.38 -5.75
H -1.30 -2.95 -1.49
C -0.43 2.35 3.87
C -1.31 3.25 4.67
C 1.09 0.70 -0.41

Frequencies (harmonic, cm-1): 21, 25, 35, 51, 71, 76, 93, 114, 126, 135, 142, 178, 184, 193, 198, 218, 233, 256, 262, 312, 330, 346, 385, 411, 412, 441, 445, 469, 560, 571, 578, 598, 631, 656, 674, 736, 740, 760, 787, 824, 831, 857, 906, 926, 957, 973, 982, 988, 994, 1004, 1012, 1025, 1039, 1056, 1073, 1082, 1099, 1121, 1131, 1157, 1159, 1184, 1201, 1222, 1224, 1248, 1254, 1293, 1304, 1313, 1332, 1338, 1351, 1360, 1371, 1387, 1406, 1412, 1438, 1448, 1466, 1470, 1479, 1485, 1487, 1490, 1492, 1500, 1504, 1507, 1520, 1522, 1533, 1592, 1614, 1745, 3034, 3036, 3042, 3044, 3055, 3063, 3067, 3075, 3105, 3116, 3116, 3125, 3132, 3136, 3141, 3147, 3155, 3172, 3181, 3195, 3537
Zero-point energy: 902.0 kJ/mol
Entropy at 298.15 K (vibrations below 60 cm^-1 counted as 60): 629.7 J/(mol K)
Rotational constants (GHz): 0.664, 0.182, 0.167

CC[C@@]1(SC)C[C@@H]2[C@H](OC)C[C@@H]21, C10H18OS:

30
CC[C@@]1(SC)C[C@@H]2[C@H](OC)C[C@@H]21 C10H18OS
C 2.29 -2.17 -1.00
H -0.19 1.92 1.06
H 1.52 -2.19 1.01
H -2.60 1.17 -2.39
H 0.30 -2.44 -0.21
C -0.96 1.17 1.28
H -3.01 0.86 0.55
C 2.53 0.21 2.15
H 0.12 -0.59 -2.03
C 0.79 -0.39 0.10
H 3.22 -1.67 -0.74
H 2.47 -3.24 -1.05
C -1.34 -0.20 -0.37
H -1.98 -1.02 -0.71
H -3.95 1.79 -1.40
C -0.49 -0.26 0.95
H 2.00 -1.83 -2.00
H -2.95 2.92 -2.34
H 3.27 0.90 2.53
C -2.94 2.00 -1.76
H 0.10 1.08 -1.43
H -1.35 1.34 2.28
H -0.65 -1.02 1.73
H 1.63 0.27 2.76
C 1.20 -1.86 0.02
O -2.06 2.21 -0.67
C -2.01 1.08 0.16
S 2.16 0.72 0.46
H 2.93 -0.80 2.18
C -0.03 0.04 -1.15

Frequencies (harmonic, cm-1): 29, 50, 78, 118, 137, 154, 186, 194, 219, 225, 249, 281, 331, 340, 370, 453, 460, 529, 571, 668, 735, 742, 782, 790, 859, 869, 902, 933, 965, 972, 980, 993, 1027, 1044, 1065, 1071, 1099, 1115, 1134, 1149, 1172, 1181, 1186, 1211, 1222, 1254, 1260, 1266, 1298, 1306, 1316, 1337, 1352, 1368, 1384, 1416, 1473, 1478, 1480, 1489, 1492, 1498, 1500, 1501, 1513, 1515, 2989, 2995, 3014, 3038, 3042, 3050, 3055, 3066, 3071, 3097, 3111, 3113, 3122, 3127, 3130, 3136, 3142, 3142
Zero-point energy: 692.5 kJ/mol
Entropy at 298.15 K (vibrations below 60 cm^-1 counted as 60): 483.2 J/(mol K)
Rotational constants (GHz): 1.405, 0.534, 0.468